Calculated proton affinities of CN(C)C1CCN(C(C)(C)C)C(=O)C1 (isolated molecules, 298.15 K, machine-learned potential, ±0.6 kcal/mol)

{"ion_formed": "C[NH+](C)C1CCN(C(C)(C)C)C(=O)C1", "atom": "N", "proton_affinity_kcal_per_mol": 232.2}
{"ion_formed": "CN(C)C1CCN(C(C)(C)C)C(=[OH+])C1", "atom": "O", "proton_affinity_kcal_per_mol": 227.0}